**Geometry of O=C1N[C@H](C(F)F)[C@H]1CCO, C6H9F2NO2 (computed, gas phase, Å, at the energy minimum)**

20
C6H9F2NO2
F -1.5098 0.8402 2.4700
N -1.6475 0.9499 -0.3512
H 0.6055 0.3185 1.1764
H -1.6119 -1.1429 2.3744
C -0.3388 1.2846 -0.5291
F -3.2736 -0.2319 1.7602
H 0.4869 -1.2645 -1.4484
H 1.1078 -1.8615 0.0912
H 2.8317 0.0061 0.0215
H 3.0011 -1.2407 -1.2107
C -1.3774 -0.2707 0.3947
C 0.1371 0.0348 0.2335
H -2.5035 1.4250 -0.5840
C 2.3682 -0.4208 -0.8760
C 0.9880 -0.9665 -0.5249
H 1.8099 1.2708 -1.6742
C -1.9140 -0.2657 1.8025
O 0.2033 2.2055 -1.0873
H -1.7104 -1.1807 -0.1059
O 2.3474 0.5103 -1.9324

Rotational constants (GHz): 2.268, 0.612, 0.552